Computed enthalpies of homolysis (isolated molecules, 298.15 K, ±2 kJ/mol)

O=C(C[N+](=O)[O-])CC(F)(F)F

bond: radicals formed; enthalpy of homolysis (kJ/mol)
- C-C: O=[C]CC(F)(F)F + [CH2][N+](=O)[O-]; 333
- C-C: O=[C]C[N+](=O)[O-] + [CH2]C(F)(F)F; 351
- C-C: [CH2]C(=O)C[N+](=O)[O-] + F[C](F)F; 377
- C-F: O=C(C[C](F)F)C[N+](=O)[O-] + [F]; 529
- C-H: O=C([CH][N+](=O)[O-])CC(F)(F)F + [H]; 400
- C-H: O=C([CH]C(F)(F)F)C[N+](=O)[O-] + [H]; 413
- C-N: [CH2]C(=O)CC(F)(F)F + O=[N+][O-]; 208

C=CCC(=C=O)CC#N

- C-C: [CH]=C + [CH2]C(=C=O)CC#N; 381
- C-C: [CH2]C=C + N#CC[C]=C=O; 330
- C-C: C=CC[C]=C=O + [CH2]C#N; 344
- C-C: [CH2]C(=C=O)CC=C + [C]#N; 453
- C-H: [CH]=CCC(=C=O)CC#N + [H]; 468
- C-H: C=[C]CC(=C=O)CC#N + [H]; 456
- C-H: C=C[CH]C(=C=O)CC#N + [H]; 339
- C-H: C=CCC(=C=O)[CH]C#N + [H]; 343

N#CN1CCN(Cc2ccccc2)CC1

- C-N: [C]#N + c1ccc(CN2CC[N]CC2)cc1; 465
- C-N: N#CN1CC[N]CC1 + [CH2]c1ccccc1; 294
- C-C: [CH2]N1CCN(C#N)CC1 + [c]1ccccc1; 403
- C-H: N#CN1[CH]CN(Cc2ccccc2)CC1 + [H]; 401
- C-H: N#CN1C[CH]N(Cc2ccccc2)CC1 + [H]; 391
- C-H: N#CN1CCN([CH]c2ccccc2)CC1 + [H]; 357
- C-H: N#CN1CCN(Cc2[c]cccc2)CC1 + [H]; 472
- C-H: N#CN1CCN(Cc2c[c]ccc2)CC1 + [H]; 472
- C-H: N#CN1CCN(Cc2cc[c]cc2)CC1 + [H]; 472

N#Cc1cc2cccc([N+](=O)[O-])c2[nH]1

- C-C: [C]#N + O=[N+]([O-])c1cccc2c[c][nH]c12; 578
- C-H: N#Cc1[c]c2cccc([N+](=O)[O-])c2[nH]1 + [H]; 509
- C-H: N#Cc1cc2[c]ccc([N+](=O)[O-])c2[nH]1 + [H]; 477
- C-H: N#Cc1cc2c[c]cc([N+](=O)[O-])c2[nH]1 + [H]; 478
- C-H: N#Cc1cc2cc[c]c([N+](=O)[O-])c2[nH]1 + [H]; 485
- N-H: N#CC1=Cc2cccc([N+](=O)[O-])c2[N]1 + [H]; 436
- C-N: N#Cc1cc2ccc[c]c2[nH]1 + O=[N+][O-]; 320

O=C(NC(S)S)c1ccccc1

- C-N: O=[C]c1ccccc1 + [NH]C(S)S; 395
- C-N: [NH]C(=O)c1ccccc1 + S[CH]S; 357
- C-S: O=C(N[CH]S)c1ccccc1 + [SH]; 271
- C-C: O=[C]NC(S)S + [c]1ccccc1; 430
- N-H: O=C([N]C(S)S)c1ccccc1 + [H]; 440
- C-H: O=C(N[C](S)S)c1ccccc1 + [H]; 369
- S-H: O=C(NC([S])S)c1ccccc1 + [H]; 360
- C-H: O=C(NC(S)S)c1[c]cccc1 + [H]; 465
- C-H: O=C(NC(S)S)c1c[c]ccc1 + [H]; 473
- C-H: O=C(NC(S)S)c1cc[c]cc1 + [H]; 473

CS(=O)(=O)CC(=O)N=[N+]=[N-]

- C-S: [CH3] + [N-]=[N+]=NC(=O)C[S](=O)=O; 310
- C-S: C[S](=O)=O + [CH2]C(=O)N=[N+]=[N-]; 267
- C-C: [CH2]S(C)(=O)=O + [N-]=[N+]=N[C]=O; 374
- C-N: CS(=O)(=O)C[C]=O + [N]=[N+]=[N-]; 332
- C-H: [CH2]S(=O)(=O)CC(=O)N=[N+]=[N-] + [H]; 438
- C-H: CS(=O)(=O)[CH]C(=O)N=[N+]=[N-] + [H]; 422